## Calculated conformers (isolated molecules, atoms numbered as in the SMILES, hydrogens last, from a machine-learned potential, ±0.1 kcal/mol)

### CSc1c(C(=O)CO)cc2nc(C(F)(F)P(C)C)cnc2c1Br

| conformer | shape | energy above the lowest (kcal/mol) |
| --- | --- | --- |
| 1 | C1-S2-C3-C4 89°; C3-C4-C5-O6 -87°; C4-C5-C7-O8 -180°; C5-C7-O8-H29 0°; N11-C12-C13-F14 151°; hydrogen bond O8-H···O6 2.06 Å | 0.00 |
| 2 | C1-S2-C3-C4 89°; C3-C4-C5-O6 -87°; C4-C5-C7-O8 -180°; C5-C7-O8-H29 -1°; N11-C12-C13-F14 -40°; hydrogen bond O8-H···O6 2.06 Å | 0.07 |
| 3 | C1-S2-C3-C4 -88°; C3-C4-C5-O6 87°; C4-C5-C7-O8 179°; C5-C7-O8-H29 2°; N11-C12-C13-F14 156°; hydrogen bond O8-H···O6 2.06 Å | 0.38 |
| 4 | C1-S2-C3-C4 91°; C3-C4-C5-O6 -84°; C4-C5-C7-O8 180°; C5-C7-O8-H29 -1°; N11-C12-C13-F14 -49°; hydrogen bond O8-H···O6 2.06 Å | 0.60 |

### CSc1c(C(=O)O)cccc1P(C)C

| conformer | shape | energy above the lowest (kcal/mol) |
| --- | --- | --- |
| 1 | C1-S2-C3-C4 -87°; C3-C4-C5-O6 168°; C4-C5-O7-H18 3°; C10-C11-P12-C13 -1° | 0.00 |
| 2 | C1-S2-C3-C4 91°; C3-C4-C5-O6 -46°; C4-C5-O7-H18 177°; C10-C11-P12-C13 101° | 0.13 |
| 3 | C1-S2-C3-C4 -97°; C3-C4-C5-O6 -125°; C4-C5-O7-H18 -180°; C10-C11-P12-C13 0° | 0.67 |

### CSc1c(C(C)=O)ccc2ccnnc12

| conformer | shape | energy above the lowest (kcal/mol) |
| --- | --- | --- |
| 1 | C1-S2-C3-C4 128°; C3-C4-C5-C6 -53° | 0.00 |
| 2 | C1-S2-C3-C4 128°; C3-C4-C5-C6 -67° | 0.04 |
| 3 | C1-S2-C3-C4 -125°; C3-C4-C5-C6 -47° | 0.44 |

### CSc1c([C@H](C)[C@H]2CCN[C@@H]3OCC[C@H]23)cnc2ccccc12

| conformer | shape | energy above the lowest (kcal/mol) |
| --- | --- | --- |
| 1 | C1-S2-C3-C4 108°; C3-C4-C5-C6 -151°; C4-C5-C7-C8 68°; C5 on C7 equatorial; O12 on C11 axial; C14 on C15 equatorial | 0.00 |
| 2 | C1-S2-C3-C4 -109°; C3-C4-C5-C6 -116°; C4-C5-C7-C8 173°; C5 on C7 equatorial; O12 on C11 axial; C14 on C15 equatorial | 0.93 |
| 3 | C1-S2-C3-C4 96°; C3-C4-C5-C6 -121°; C4-C5-C7-C8 175°; C5 on C7 equatorial; O12 on C11 axial; C14 on C15 equatorial | 1.20 |
| 4 | C1-S2-C3-C4 -111°; C3-C4-C5-C6 -151°; C4-C5-C7-C8 67°; C5 on C7 equatorial; O12 on C11 axial; C14 on C15 equatorial | 3.15 |
| 5 | C1-S2-C3-C4 -114°; C3-C4-C5-C6 -123°; C4-C5-C7-C8 -68°; C5 on C7 equatorial; O12 on C11 axial; C14 on C15 equatorial | 3.42 |

### CSc1c([C@H](C)[C@H]2CCN[C@@H]3OCC[C@@H]23)cnc2ccccc12

| conformer | shape | energy above the lowest (kcal/mol) |
| --- | --- | --- |
| 1 | C1-S2-C3-C4 105°; C3-C4-C5-C6 -108°; C4-C5-C7-C8 173°; C5 on C7 axial; O12 on C11 equatorial; C14 on C15 equatorial | 0.00 |
| 2 | C1-S2-C3-C4 107°; C3-C4-C5-C6 -106°; C4-C5-C7-C8 177°; C5 on C7 axial; O12 on C11 equatorial; C14 on C15 equatorial | 0.65 |
| 3 | C1-S2-C3-C4 109°; C3-C4-C5-C6 66°; C4-C5-C7-C8 176°; C5 on C7 axial; O12 on C11 equatorial; C14 on C15 equatorial | 1.63 |
| 4 | C1-S2-C3-C4 108°; C3-C4-C5-C6 -149°; C4-C5-C7-C8 67°; C5 on C7 axial; O12 on C11 equatorial; C14 on C15 equatorial | 3.09 |
| 5 | C1-S2-C3-C4 108°; C3-C4-C5-C6 -104°; C4-C5-C7-C8 171° | 3.45 |

### CSc1c([C@H](C)SC)coc1C#C[C@]1([Si](C)(C)C)CCCCN1

| conformer | shape | energy above the lowest (kcal/mol) |
| --- | --- | --- |
| 1 | C1-S2-C3-C4 -116°; C3-C4-C5-C6 -129°; C4-C5-S7-C8 -57°; C13-C14-Si15-C16 -53°; C13 on C14 axial; Si15 on C14 equatorial | 0.00 |
| 2 | C1-S2-C3-C4 -99°; C3-C4-C5-C6 -160°; C4-C5-S7-C8 63°; C13-C14-Si15-C16 173°; C13 on C14 axial; Si15 on C14 equatorial | 0.92 |
| 3 | C1-S2-C3-C4 115°; C3-C4-C5-C6 -164°; C4-C5-S7-C8 63°; C13-C14-Si15-C16 51°; C13 on C14 axial; Si15 on C14 equatorial | 2.11 |
| 4 | C1-S2-C3-C4 113°; C3-C4-C5-C6 -140°; C4-C5-S7-C8 -56°; C13-C14-Si15-C16 -70°; C13 on C14 axial; Si15 on C14 equatorial | 2.39 |
| 5 | C1-S2-C3-C4 -175°; C3-C4-C5-C6 35°; C4-C5-S7-C8 57°; C13-C14-Si15-C16 64°; C13 on C14 axial; Si15 on C14 equatorial | 4.31 |